Calculated positions (Å), molecules relaxed and distorted. Atoms in the order of the SMILES, hydrogens last

# C#CCc1ccc(N)cc1

0.351 eV higher:
19
positions
C -1.956 -2.025 2.733
C -1.770 -0.873 2.298
C -1.457 0.409 1.745
C -0.538 0.395 0.554
C -1.002 0.211 -0.723
C -0.092 0.204 -1.807
C 1.266 0.342 -1.621
N 2.161 0.334 -2.695
C 1.788 0.453 -0.299
C 0.875 0.489 0.767
H -2.163 -2.968 3.117
H -2.443 0.826 1.397
H -1.103 1.084 2.507
H -2.037 0.143 -0.953
H -0.475 0.075 -2.837
H 3.123 0.018 -2.464
H 1.865 -0.108 -3.520
H 2.808 0.574 -0.108
H 1.225 0.606 1.788

Relaxed:
19
positions
C -1.957 -2.020 2.724
C -1.751 -0.919 2.281
C -1.488 0.413 1.730
C -0.523 0.384 0.567
C -0.982 0.229 -0.738
C -0.099 0.186 -1.809
C 1.276 0.298 -1.597
N 2.164 0.325 -2.676
C 1.740 0.453 -0.289
C 0.849 0.492 0.774
H -2.140 -2.990 3.114
H -2.434 0.855 1.412
H -1.092 1.050 2.521
H -2.044 0.135 -0.924
H -0.476 0.072 -2.817
H 3.096 0.022 -2.447
H 1.824 -0.143 -3.499
H 2.803 0.549 -0.109
H 1.230 0.609 1.780

# C[C@@H](Cc1ccc([N+](=O)[O-])cc1)OC(=O)CBr

Relaxed:
29
positions
C -3.475 0.134 0.267
C -1.983 -0.096 0.177
C -1.395 0.346 -1.155
C 0.073 0.039 -1.260
C 0.499 -1.221 -1.685
C 1.848 -1.539 -1.741
C 2.767 -0.573 -1.363
N 4.197 -0.897 -1.418
O 4.511 -2.011 -1.808
O 4.988 -0.032 -1.070
C 2.382 0.688 -0.937
C 1.027 0.985 -0.889
O -1.314 0.695 1.188
C -1.199 0.132 2.396
O -1.649 -0.940 2.704
C -0.438 1.023 3.340
Br 1.446 1.004 2.877
H -3.705 1.187 0.107
H -3.847 -0.169 1.242
H -3.988 -0.452 -0.495
H -1.747 -1.143 0.368
H -1.570 1.416 -1.275
H -1.941 -0.170 -1.946
H -0.233 -1.963 -1.977
H 2.192 -2.506 -2.069
H 3.132 1.408 -0.649
H 0.708 1.959 -0.545
H -0.767 2.054 3.266
H -0.523 0.643 4.349

0.562 eV higher:
29
positions
C -3.470 0.145 0.245
C -1.974 -0.079 0.157
C -1.379 0.377 -1.151
C 0.089 0.046 -1.241
C 0.510 -1.241 -1.665
C 1.841 -1.513 -1.749
C 2.784 -0.551 -1.360
N 4.186 -0.904 -1.442
O 4.525 -1.988 -1.831
O 4.983 -0.009 -1.062
C 2.371 0.691 -0.933
C 1.008 0.953 -0.879
O -1.296 0.700 1.181
C -1.165 0.146 2.405
O -1.659 -0.967 2.711
C -0.432 1.033 3.308
Br 1.456 0.994 2.882
H -3.706 1.188 0.155
H -3.849 -0.152 1.222
H -3.993 -0.462 -0.499
H -1.738 -1.144 0.355
H -1.575 1.391 -1.285
H -1.975 -0.187 -1.941
H -0.249 -1.997 -1.973
H 2.210 -2.531 -2.077
H 3.119 1.430 -0.672
H 0.671 1.986 -0.547
H -0.773 2.030 3.273
H -0.539 0.626 4.342